Proton affinities (calculated, isolated molecules, 298.15 K, machine-learned potential, ±1.9 kJ/mol)

C#CC(=O)CC(=O)O

ion formed: atom | proton affinity (kJ/mol)
- C#CC(=[OH+])CC(=O)O: O | 840
- C#CC(=O)CC(O)=[OH+]: O | 839

C=CCC(=O)CC(=O)O

- C=CCC(=[OH+])CC(=O)O: O | 860

N#CC(=O)CC(=O)O

- N#CC(=O)CC(O)=[OH+]: O | 779
- [NH+]#CC(=O)CC(=O)O: N | 762